Calculated isomers (isolated molecules, 298.15 K)

C8H13NO2 (±2 kJ/mol):

isomer	relative enthalpy (kJ/mol)
C=CCOC/C=C\NC(C)=O	95.5
CC#CC/N=C(\COC)OC	278.2
CC[C@H](C=O)/C=C\NC(C)=O	0.0
CC#CCN(C=O)CCOC	198.1
C#CC[C@H](NC(C)C)C(=O)O	106.1
CC(=O)C1(C=O)CCNCC1	29.7

C5H7F3O3S (±0.9 kJ/mol):

isomer	relative enthalpy (kJ/mol)
C[S@](=O)/C=C/OCOC(F)(F)F	0.0
C[S@](=O)/C=C\OCOC(F)(F)F	9.3

C9H7ClO3S (±3 kJ/mol):

isomer	relative enthalpy (kJ/mol)
CS(=O)(=O)c1cc2ccc(Cl)cc2o1	11.2
CS(=O)(=O)c1ccc2cc(Cl)oc2c1	0.0

C8H10O3 (±0.9 kJ/mol):

isomer	relative enthalpy (kJ/mol)
OC/C=C/OCc1ccco1	0.0
OC/C=C\OCc1ccco1	3.4

C10H11NO3 (±3 kJ/mol):

isomer	relative enthalpy (kJ/mol)
O=CCN(C=O)COc1ccccc1	126.5
COc1ccc([C@H](CC=O)N=O)cc1	350.3
COC(=O)[C@H](Cc1ccccc1)N=O	268.8
O=CN(CC(=O)O)Cc1ccccc1	0.0

C14H22FN3OS2 (±1.3 kJ/mol):

isomer	relative enthalpy (kJ/mol)
C#CN1CCC[C@](F)(SC)[C@H]1N[C@@H]1NC[C@]2(O)SCC[C@H]12	0.0
C#CN1CCC[C@](F)(SC)[C@H]1N[C@H]1NC[C@]2(O)SCC[C@H]12	3.0
C#CN1CCC[C@](F)(SC)[C@H]1N[C@H]1NC[C@]2(O)SCC[C@@H]12	33.3
C#CN1CCC[C@](F)(SC)[C@@H]1N[C@H]1NC[C@]2(O)SCC[C@H]12	2.0